Calculated tautomeric equilibria (gas phase, 298.15 K, machine-learned potential, ±0.5 kcal/mol)

tautomer A,tautomer B,ΔH (A to B) (kcal/mol),ΔG (A to B) (kcal/mol)
COC1COC(C(=O)O)C1,COC1COC(=C(O)O)C1,26.5,25.3
COC1COC(C(C)=O)C1,COC1COC(=C(C)O)C1,9.4,8.9
COC1COC(C(C)=O)C1,C=C(O)C1CC(OC)CO1,10.7,11.4
COC1COC(C(N)=O)C1,COC1COC(C(=N)O)C1,13.8,13.2
COC1COC(C(N)=O)C1,COC1COC(=C(N)O)C1,26.9,25.9
COC1COC(C=O)C1,COC1COC(=CO)C1,6.2,5.7
COOC1CC(OC(C)=O)CO1,C=C(O)OC1COC(OOC)C1,26.1,26.8
COP(=O)(OC)C1CC(OC(C)=O)CO1,C=C(O)OC1COC(P(=O)(OC)OC)C1,26.0,26.6